# Calculated geometry (gas phase, Å, at the energy minimum)

## CN(C)BCCCl, C4H11BClN

18
CN(C)BCCCl C4H11BClN
C -0.202 -1.308 1.465
H -1.811 0.741 -0.091
H 2.279 -2.024 0.745
H -1.122 1.989 -2.143
C 1.557 -1.928 -0.068
C -0.894 2.355 -1.146
B 0.297 0.182 -0.495
H 1.109 -2.910 -0.236
H -0.931 -0.540 1.704
H -0.724 -2.257 1.327
N 0.536 -0.954 0.268
H 2.076 -1.617 -0.969
H 0.991 0.337 -1.459
C -0.835 1.232 -0.135
Cl -2.172 3.555 -0.755
H 0.478 -1.420 2.312
H -0.669 1.655 0.859
H 0.038 2.912 -1.185

Rotational constants (GHz): 7.028, 0.677, 0.627

## N[C@@H](C=O)CCl, C3H6ClNO

12
N[C@@H](C=O)CCl C3H6ClNO
C -0.672 -0.638 0.956
H 1.411 -0.381 -1.609
H 1.327 -0.021 0.805
O 0.357 1.895 -1.278
H -0.456 -1.671 1.208
H -0.850 -0.062 1.859
H -0.221 2.023 0.644
C 0.456 -0.046 0.136
C 0.161 1.410 -0.194
Cl -2.202 -0.630 0.030
H -0.077 -1.002 -1.554
N 0.766 -0.876 -1.005

Rotational constants (GHz): 4.368, 1.942, 1.698

## [N-]=[N+]=CC[C@@H](O)CCO, C5H10N2O2

19
[N-]=[N+]=CC[C@@H](O)CCO C5H10N2O2
H 0.472 0.900 1.092
H 0.197 2.251 -0.977
H 0.158 -0.764 -1.432
H -0.087 1.448 -2.532
O 1.833 1.248 -1.770
H -0.083 -2.069 0.758
C -0.100 -1.149 1.345
N -2.501 -1.269 1.061
C 0.421 1.360 -1.569
O 1.942 -0.408 0.452
H -1.765 -0.189 2.586
H 2.333 0.135 -0.242
N -3.360 -1.681 0.430
C -0.056 0.126 -0.836
H 0.506 -1.330 2.232
H -1.141 0.205 -0.727
C 0.576 -0.045 0.539
H 2.157 2.058 -2.167
C -1.503 -0.826 1.758

Rotational constants (GHz): 2.971, 0.840, 0.695

## O=C(O)CC1=CCC[C@@H]1c1ccc(Cl)cc1, C13H13ClO2

29
O=C(O)CC1=CCC[C@@H]1c1ccc(Cl)cc1 C13H13ClO2
H 2.847 -0.151 1.336
C 0.733 -0.192 0.733
C 2.018 0.536 1.180
C 0.578 0.732 -1.612
O -1.779 -1.784 1.600
C 0.444 -1.641 -1.312
H 0.676 -1.180 1.196
H 2.159 2.261 2.538
H 0.405 1.435 -3.641
H -2.408 1.276 1.474
H -3.976 -1.754 1.037
H -0.456 2.160 2.880
C 1.624 1.316 2.446
H 2.313 1.241 0.403
C 0.289 -1.815 -2.684
C 0.596 -0.373 -0.757
H -1.915 0.752 -0.121
C -2.368 -0.820 1.189
Cl 0.079 -0.899 -5.217
C -1.789 0.551 0.947
H 0.680 1.728 -1.200
H 0.175 -2.801 -3.111
C 0.140 1.489 2.275
O -3.678 -0.851 0.870
C 0.279 -0.700 -3.507
C 0.421 0.579 -2.982
H 1.833 0.741 3.353
H 0.439 -2.506 -0.662
C -0.356 0.671 1.345

Rotational constants (GHz): 0.706, 0.287, 0.232

## C=C[C@@H](OC/C=C/C1CC1)C(F)(F)F, C10H13F3O

27
C=C[C@@H](OC/C=C/C1CC1)C(F)(F)F C10H13F3O
H 0.489 -2.362 -2.166
H -1.737 1.146 0.160
H -0.974 -1.912 1.122
O -0.329 1.770 1.557
H 1.088 1.904 -0.838
H -1.964 0.216 3.104
H 1.881 0.358 -2.638
C 0.978 -0.230 -2.547
C -0.842 1.772 0.223
F 1.171 -0.499 3.790
H 2.109 -2.103 -2.955
C 1.120 -1.719 -2.762
H 1.011 -0.684 -4.723
C -0.054 0.478 2.045
C 0.174 1.322 -0.775
C 0.827 0.683 3.266
H -1.131 2.807 0.052
H -0.604 -0.950 -3.926
H 0.541 -0.100 1.330
C 0.009 0.249 -1.551
H -0.909 -0.328 -1.460
F 1.952 1.326 2.954
C -1.307 -0.268 2.392
H -2.545 -1.946 2.096
C -1.629 -1.435 1.840
F 0.210 1.382 4.219
C 0.467 -0.876 -3.812

Rotational constants (GHz): 1.145, 0.312, 0.307